Calculated bond lengths and angles (isolated molecules, atoms numbered as in the SMILES, hydrogens last):

COP(=O)(OC)[C@@H](C)CO

| bond | length (Å) |
| --- | --- |
| C1-O2 | 1.436 |
| O2-P3 | 1.575 |
| P3=O4 | 1.470 |
| P3-O5 | 1.587 |
| O5-C6 | 1.435 |
| P3-C7 | 1.794 |
| C7-C8 | 1.527 |
| C7-C9 | 1.535 |
| C9-O10 | 1.407 |

| angle | value (degrees) |
| --- | --- |
| C1-O2-P3 | 118.5 |
| O2-P3-O4 | 115.8 |
| O2-P3-O5 | 102.0 |
| O2-P3-C7 | 102.9 |
| O4-P3-O5 | 113.4 |
| O4-P3-C7 | 113.7 |
| O5-P3-C7 | 107.7 |
| P3-O5-C6 | 118.4 |
| P3-C7-C8 | 113.1 |
| P3-C7-C9 | 109.3 |
| C8-C7-C9 | 111.8 |
| C7-C9-O10 | 113.1 |

COP(=O)(OC)OC(C)C

| bond | length (Å) |
| --- | --- |
| C1-O2 | 1.434 |
| O2-P3 | 1.573 |
| P3=O4 | 1.460 |
| P3-O5 | 1.573 |
| O5-C6 | 1.434 |
| P3-O7 | 1.568 |
| O7-C8 | 1.455 |
| C8-C9 | 1.511 |
| C8-C10 | 1.510 |

| angle | value (degrees) |
| --- | --- |
| C1-O2-P3 | 117.9 |
| O2-P3-O4 | 115.4 |
| O2-P3-O5 | 102.6 |
| O2-P3-O7 | 102.8 |
| O4-P3-O5 | 115.3 |
| O4-P3-O7 | 116.1 |
| O5-P3-O7 | 102.7 |
| P3-O5-C6 | 117.9 |
| P3-O7-C8 | 118.7 |
| O7-C8-C9 | 108.6 |
| O7-C8-C10 | 106.5 |
| C9-C8-C10 | 113.6 |

COP(=O)(OC)O[C@@H](C)CN(C)C

| bond | length (Å) |
| --- | --- |
| C1-O2 | 1.438 |
| O2-P3 | 1.572 |
| P3=O4 | 1.455 |
| P3-O5 | 1.568 |
| O5-C6 | 1.431 |
| P3-O7 | 1.582 |
| O7-C8 | 1.443 |
| C8-C9 | 1.513 |
| C8-C10 | 1.516 |
| C10-N11 | 1.451 |
| N11-C12 | 1.452 |
| N11-C13 | 1.456 |

| angle | value (degrees) |
| --- | --- |
| C1-O2-P3 | 117.5 |
| O2-P3-O4 | 117.5 |
| O2-P3-O5 | 101.7 |
| O2-P3-O7 | 102.4 |
| O4-P3-O5 | 113.1 |
| O4-P3-O7 | 114.5 |
| O5-P3-O7 | 106.2 |
| P3-O5-C6 | 120.4 |
| P3-O7-C8 | 120.8 |
| O7-C8-C9 | 108.3 |
| O7-C8-C10 | 108.0 |
| C9-C8-C10 | 111.6 |
| C8-C10-N11 | 114.2 |
| C10-N11-C12 | 109.5 |